**Computed reaction energies (gas phase, 298.15 K, from a machine-learned potential, ±0.6 kcal/mol)**

reaction	heat of reaction (kcal/mol)	Gibbs energy of reaction (kcal/mol)
CC(=O)OC1=CCC1 + ClCl = O=C(CCl)OC1=CCC1 + Cl	-22.7	-21.9
CC(=O)OC1=CCC1 + Br = CC(=O)OC1CCC1Br	-21.5	-10.8
CC(=O)OC1=CCC1 + Br = CC(=O)OC1(Br)CCC1	-20.5	-9.1
CC(=O)OC1=CCC1 + Cl = CC(=O)OC1CCC1Cl	-19.8	-9.1
CC(=O)OC1=CCC1 + O = CC(=O)OC1(O)CCC1	-23.2	-11.0
CC(=O)OC1=CCC1 + BrBr = CC(=O)OC1(Br)CCC1Br	-31.5	-19.2
CC(=O)OC1=CCC1 + Cl = CC(=O)OC1(Cl)CCC1	-19.3	-7.9
CC(=O)OC1=CCC1 + ClCl = CC(=O)OC1=CCC1Cl + Cl	-29.8	-29.3
O=[N+]([O-])C=CCBr + Br = O=[N+]([O-])CC(Br)CBr	-17.5	-6.6
O=[N+]([O-])C=CCBr + 3 [H][H] = NC=CCBr + 2 O	-112.9	-109.3
O=[N+]([O-])C=CCBr + BrBr = O=[N+]([O-])C(Br)C(Br)CBr	-22.6	-10.6
O=[N+]([O-])C=CCBr + Cl = O=[N+]([O-])C=CCCl + Br	2.2	2.3
O=[N+]([O-])C=CCBr + O = O=[N+]([O-])CC(O)CBr	-13.5	-1.5
O=[N+]([O-])C=CCBr + Cl = O=[N+]([O-])C(Cl)CCBr	-12.6	-1.6
O=[N+]([O-])C=CCBr + C=CC=C = O=[N+]([O-])C1CC=CCC1CBr	-44.6	-29.4
O=[N+]([O-])C=CCBr + O = O=[N+]([O-])C(O)CCBr	-16.0	-4.6
CC1CC(C#N)CO1 + C = C#N + CC1COC(C)C1	8.8	8.2
CC1CC(C#N)CO1 + O = CC1CC(C(N)=O)CO1	-18.9	-7.2
CC1CC(C#N)CO1 + ClCl = CC1OCC(C#N)C1Cl + Cl	-28.0	-27.4
CC1CC(C#N)CO1 + ClCl = CC1(Cl)CC(C#N)CO1 + Cl	-35.4	-34.6
COOC=CCCl + [H][H] = COOCCCCl	-28.7	-20.0
COOC=CCCl + ClCl = ClCC=COOCCl + Cl	-28.9	-28.2
COOC=CCCl + C = C=COOC + CCCl	3.1	1.4
COOC=CCCl + Cl = COOC(Cl)CCCl	-17.2	-6.0
COOC=CCCl + C=CC=C = COOC1CC=CCC1CCl	-41.7	-26.6
COOC=CCCl + Cl = COOCC(Cl)CCl	-13.3	-2.5
COOC=CCCl + Br = COOCC(Br)CCl	-15.4	-4.5
COOC=CCCl + [H][H] = CO + OC=CCCl	-69.9	-73.1
CSC=COS(=O)(=O)O + C=CC=C = CSC1CC=CCC1OS(=O)(=O)O	-45.5	-30.6
CSC=COS(=O)(=O)O + Br = CSCC(Br)OS(=O)(=O)O	-16.6	-6.1
CSC=COS(=O)(=O)O + OO = CS(=O)C=COS(=O)(=O)O + O	-55.3	-53.2
CSC=COS(=O)(=O)O + O = CSC(O)COS(=O)(=O)O	-14.2	-2.8
CSC=COS(=O)(=O)O + Cl = CSCC(Cl)OS(=O)(=O)O	-15.2	-4.4
CSC=COS(=O)(=O)O + ClCl = O=S(=O)(O)OC=CSCCl + Cl	-25.6	-25.9
CSC=COS(=O)(=O)O + BrBr = CSC(Br)C(Br)OS(=O)(=O)O	-22.5	-10.9
CSC=COS(=O)(=O)O + O = CSCC(O)OS(=O)(=O)O	-19.1	-8.3
N#Cc1coc(CO)n1 + O = NC(=O)c1coc(CO)n1	-23.5	-12.4
N#Cc1coc(CO)n1 = N#Cc1coc(C=O)n1 + [H][H]	20.8	12.8
N#Cc1coc(CO)n1 + C = CO + Cc1nc(C#N)co1	2.3	0.5
N#Cc1coc(CO)n1 + ClCl = N#Cc1nc(CO)oc1Cl + Cl	-24.2	-23.8
N#Cc1coc(CO)n1 + O[N+](=O)[O-] = N#Cc1nc(CO)oc1[N+](=O)[O-] + O	-17.3	-16.0
N#Cc1coc(CO)n1 + ClCl = N#Cc1coc(C(O)Cl)n1 + Cl	-30.2	-29.0
N#Cc1coc(CO)n1 + C = C#N + Cc1coc(CO)n1	3.2	2.8
CNC(=O)C(C)N + C = CC(C)N + CNC=O	9.9	7.8
CNC(=O)C(C)N + ClCl = CNC(=O)C(C)(N)Cl + Cl	-31.6	-30.6
CNC(=O)C(C)N + C = CCN + CNC(C)=O	7.4	4.3
CNC(=O)C(C)N + ClCl = CNC(=O)C(N)CCl + Cl	-29.0	-28.2
CNC(=O)C(C)N + O = CC(N)C(=O)O + CN	8.5	7.7
CCCSC + ClCl = CSCCCCl + Cl	-29.3	-28.4
CCCSC + ClCl = CCCSCCl + Cl	-28.0	-27.2
CCCSC + OO = CCCS(C)=O + O	-52.9	-51.3
CCCSC + C = CC + CCSC	2.8	2.1